Heats of reaction (calculated, isolated molecules, 298.15 K, ±0.9 kcal/mol)

reaction: type, ΔH (kcal/mol), ΔG (kcal/mol)
- O=C(OCc1ccccc1)c1cccc(F)c1 + O (water) ⇌ O=C(O)c1cccc(F)c1 + OCc1ccccc1 (benzyl alcohol): hydrolysis of the C(=O)-O bond, 4.6, 1.8
- O=C(OCc1ccccc1)c1cccc(F)c1 + O[N+](=O)[O-] (nitric acid) ⇌ O=C(OCc1cccc([N+](=O)[O-])c1)c1cccc(F)c1 + O (water): nitration of the aromatic ring with nitric acid, -30.3, -28.5
- O=C(OCc1ccccc1)c1cccc(F)c1 + O[N+](=O)[O-] (nitric acid) ⇌ O=C(OCc1ccc([N+](=O)[O-])cc1)c1cccc(F)c1 + O (water): nitration of the aromatic ring with nitric acid, -30.2, -28.5
- O=C(OCc1ccccc1)c1cccc(F)c1 + C (methane) ⇌ Cc1cccc(F)c1 + O=COCc1ccccc1: exchange of groups with methane, 9.5, 5.8
- C=CCC(C)(N)C(C=C)C(=O)c1nnsc1C#N + C=CC=C (1,3-butadiene) ⇌ C=CC(C(=O)c1nnsc1C#N)C(C)(N)CC1CC=CCC1: Diels-Alder reaction with 1,3-butadiene, -37.4, -22.3
- C=CCC(C)(N)C(C=C)C(=O)c1nnsc1C#N + C=CC=C (1,3-butadiene) ⇌ C=CCC(C)(N)C(C(=O)c1nnsc1C#N)C1CC=CCC1: Diels-Alder reaction with 1,3-butadiene, -36.0, -20.9
- C=CCC(C)(N)C(C=C)C(=O)c1nnsc1C#N + [H][H] (hydrogen) ⇌ C=CCC(C)(N)C(C=C)C(O)c1nnsc1C#N: hydrogenation of the C=O bond, -18.5, -10.1
- C=CCC(C)(N)C(C=C)C(=O)c1nnsc1C#N + Cl (hydrogen chloride) ⇌ C=CC(C(=O)c1nnsc1C#N)C(C)(N)CCCCl: addition of hydrogen chloride to the C=C bond, -14.2, -3.4
- C=C(COC=CCCO)C1CC1 + [H][H] (hydrogen) ⇌ CC(COC=CCCO)C1CC1: hydrogenation of the C=C bond, -29.7, -21.2
- C=C(COC=CCCO)C1CC1 + O (water) ⇌ OCCC=COCC(CO)C1CC1: addition of water to the C=C bond, -5.7, 4.7
- C=C(COC=CCCO)C1CC1 ⇌ C=C(COC=CCC=O)C1CC1 + [H][H] (hydrogen): loss of hydrogen from the alcohol, 18.4, 8.8
- C=C(COC=CCCO)C1CC1 + C (methane) ⇌ C=C(COC=CC)C1CC1 + CCO (ethanol): exchange of groups with methane, 4.4, 1.5
- CS(=O)(=O)C1CCCCC1S + ClCl (chlorine) ⇌ CS(=O)(=O)C1CCCCC1(S)Cl + Cl (hydrogen chloride): chlorination of a saturated carbon, -27.2, -26.0
- CS(=O)(=O)C1CCCCC1S + ClCl (chlorine) ⇌ CS(=O)(=O)C1(Cl)CCCCC1S + Cl (hydrogen chloride): chlorination of a saturated carbon, -27.6, -26.5